**Computed electron affinities of radicals (gas phase, 298.15 K, ±0.03 eV)**

radical,anion,electron affinity (eV)
CCC[C](CN)C(N)=O,CCC[C-](CN)C(N)=O,1.464
NC(C(=O)N[CH]C(=O)O)c1ccncc1,NC(C(=O)N[CH-]C(=O)O)c1ccncc1,1.983
[CH2]C(=O)c1cccc(C=CCC=C)c1,C=CCC=Cc1cccc(C([CH2-])=O)c1,2.129
CC(=O)OC(C)[CH]C(=O)O,CC(=O)OC(C)[CH-]C(=O)O,2.238
CN(C)c1ccc2cc(C[O])oc2c1,CN(C)c1ccc2cc(C[O-])oc2c1,2.306
[CH2]C(=O)OC(C)CC(=O)O,[CH2-]C(=O)OC(C)CC(=O)O,2.370
N[C](C(=O)NCC(=O)O)c1ccncc1,N[C-](C(=O)NCC(=O)O)c1ccncc1,2.495
O=C1NC(=O)C(c2ccc([N+](=O)[O-])cc2)[C]1F,O=C1NC(=O)C(c2ccc([N+](=O)[O-])cc2)[C-]1F,2.639
CCCC(CN)C([NH])=O,CCCC(CN)C([NH-])=O,2.912
C=Cc1cnc([S])cn1,C=Cc1cnc([S-])cn1,2.934
O=C1NC(=O)C(F)[C]1c1ccc([N+](=O)[O-])cc1,O=C1NC(=O)C(F)[C-]1c1ccc([N+](=O)[O-])cc1,3.425
CC(=O)OC(C)CC([O])=O,CC(=O)OC(C)CC(=O)[O-],3.634
N#Cc1ccnc(C([O])=O)c1,N#Cc1ccnc(C(=O)[O-])c1,4.006
NC(C(=O)[N]CC(=O)O)c1ccncc1,NC(C(=O)[N-]CC(=O)O)c1ccncc1,4.094
NC(C(=O)NCC([O])=O)c1ccncc1,NC(C(=O)NCC(=O)[O-])c1ccncc1,4.145
O=C1[N]C(=O)C(c2ccc([N+](=O)[O-])cc2)C1F,O=C1[N-]C(=O)C(c2ccc([N+](=O)[O-])cc2)C1F,4.796